## Proton affinities (computed, isolated molecules, 298.15 K, ±0.02 eV)

### O=C(C=CCCO)C[N+](=O)[O-]

ion formed	atom	proton affinity (eV)
O=[N+]([O-])CC(=[OH+])C=CCCO	O	8.878

### COC1CCN(C(N)=O)C1

ion formed	atom	proton affinity (eV)
COC1CCN(C(N)=[OH+])C1	O	9.660

### C=CC(C=O)CF

ion formed	atom	proton affinity (eV)
C=CC(C=[OH+])CF	O	8.222

### ON=CC1NCCS1

ion formed	atom	proton affinity (eV)
ON=CC1[NH2+]CCS1	N	9.568
O[NH+]=CC1NCCS1	N	9.288

### C=Cc1ccc2nc(OC)[nH]c2c1

ion formed	atom	proton affinity (eV)
C=Cc1ccc2[nH+]c(OC)[nH]c2c1	N	9.858
C=Cc1ccc2nc([OH+]C)[nH]c2c1	O	7.586

### O=C(O)CC=CCF

ion formed	atom	proton affinity (eV)
OC(=[OH+])CC=CCF	O	8.644
O=C([OH2+])CC=CCF	O	7.836

### OCC1CC(C2CC2)CCC1F

ion formed	atom	proton affinity (eV)
[OH2+]CC1CC(C2CC2)CCC1F	O	8.647

### CC(=O)c1nc2ccc(Br)cc2[nH]1

ion formed	atom	proton affinity (eV)
CC(=O)c1[nH]c2cc(Br)ccc2[nH+]1	N	9.472

### NCc1ccccc1 (aminomethylbenzene)

ion formed	atom	proton affinity (eV)
[NH3+]Cc1ccccc1	N	9.572

### CCOc1cc(Sc2cnnc(C=O)c2CC)[nH]c1O

ion formed	atom	proton affinity (eV)
CCOc1cc(Sc2c[nH+]nc(C=O)c2CC)[nH]c1O	N	9.790
CCOc1cc(Sc2cn[nH+]c(C=O)c2CC)[nH]c1O	N	9.748
CCOc1cc(Sc2cnnc(C=[OH+])c2CC)[nH]c1O	O	8.862
CCOc1cc([SH+]c2cnnc(C=O)c2CC)[nH]c1O	S	8.291
CC[OH+]c1cc(Sc2cnnc(C=O)c2CC)[nH]c1O	O	8.123
CCOc1cc(Sc2cnnc(C=O)c2CC)[nH]c1[OH2+]	O	7.459

### C=CC1CCC(C#N)CC1

ion formed	atom	proton affinity (eV)
C=CC1CCC(C#[NH+])CC1	N	8.432